## Bond dissociation enthalpy by substituent (computed, gas phase, 298.15 K, machine-learned potential, ±0.02 eV)

substituent,molecule,product,bond dissociation enthalpy (eV)
vinyl,C=CCC(O)COC,[CH2]C=C + COC[CH]O,3.138
phenyl,COCC(O)Cc1ccccc1,COC[CH]O + [CH2]c1ccccc1,3.260
ethynyl,C#CCC(O)COC,C#C[CH2] + COC[CH]O,3.308
dimethylamino,COCC(O)CN(C)C,COC[CH]O + [CH2]N(C)C,3.425
methylthio,COCC(O)CSC,COC[CH]O + [CH2]SC,3.444
amino,COCC(O)CN,COC[CH]O + [CH2]N,3.490
formyl,COCC(O)CC=O,COC[CH]O + [CH2]C=O,3.494
cyano,COCC(O)CC#N,COC[CH]O + [CH2]C#N,3.499
mercapto,COCC(O)CS,COC[CH]O + [CH2]S,3.513
acetyl,COCC(O)CC(C)=O,COC[CH]O + [CH2]C(C)=O,3.573
acetamido,COCC(O)CNC(C)=O,COC[CH]O + [CH2]NC(C)=O,3.583
methoxy,COCC(O)COC,[CH2]OC + COC[CH]O,3.613
carboxy,COCC(O)CC(=O)O,COC[CH]O + [CH2]C(=O)O,3.646
cyclopropyl,COCC(O)CC1CC1,COC[CH]O + [CH2]C1CC1,3.649
methoxycarbonyl,COCC(O)CC(=O)OC,COC[CH]O + [CH2]C(=O)OC,3.653
hydroxy,COCC(O)CO,COC[CH]O + [CH2]O,3.702
carbamoyl,COCC(O)CC(N)=O,COC[CH]O + [CH2]C(N)=O,3.708
tert-butyl,COCC(O)CC(C)(C)C,COC[CH]O + [CH2]C(C)(C)C,3.717
chloro,COCC(O)CCl,COC[CH]O + [CH2]Cl,3.718
acetoxy,COCC(O)COC(C)=O,COC[CH]O + [CH2]OC(C)=O,3.742
nitrooxy,COCC(O)CO[N+](=O)[O-],COC[CH]O + [CH2]O[N+](=O)[O-],3.746
methyl,CCC(O)COC,[CH2]C + COC[CH]O,3.748
ethyl,CCCC(O)COC,[CH2]CC + COC[CH]O,3.763
isopropyl,COCC(O)CC(C)C,COC[CH]O + [CH2]C(C)C,3.765
bromo,COCC(O)CBr,COC[CH]O + [CH2]Br,3.773
nitro,COCC(O)C[N+](=O)[O-],COC[CH]O + [CH2][N+](=O)[O-],3.789
H,COCC(C)O,COC[CH]O + [CH3],3.796
hydroxymethyl,COCC(O)CCO,COC[CH]O + [CH2]CO,3.805
aminomethyl,COCC(O)CCN,COC[CH]O + [CH2]CN,3.810
methylsulfonyloxy,COCC(O)COS(C)(=O)=O,COC[CH]O + [CH2]OS(C)(=O)=O,3.815
benzyl,COCC(O)CCc1ccccc1,COC[CH]O + [CH2]Cc1ccccc1,3.821
fluoro,COCC(O)CF,COC[CH]O + [CH2]F,3.828
dimethoxyphosphoryloxy,COCC(O)COP(=O)(OC)OC,COC[CH]O + [CH2]OP(=O)(OC)OC,3.846
trifluoromethyl,COCC(O)CC(F)(F)F,COC[CH]O + [CH2]C(F)(F)F,3.852
dimethylphosphoryl,COCC(O)CP(C)(C)=O,COC[CH]O + [CH2]P(C)(C)=O,3.900
phosphono,COCC(O)CP(=O)(O)O,COC[CH]O + [CH2]P(=O)(O)O,3.933
methylsulfonyl,COCC(O)CS(C)(=O)=O,COC[CH]O + [CH2]S(C)(=O)=O,3.945

substituent,molecule,product,bond dissociation enthalpy (eV)
vinyl,C=CC(O)C(=O)OCC=O,C=C[C](O)C(=O)OCC=O + [H],3.154
ethynyl,C#CC(O)C(=O)OCC=O,C#C[C](O)C(=O)OCC=O + [H],3.273
phenyl,O=CCOC(=O)C(O)c1ccccc1,O=CCOC(=O)[C](O)c1ccccc1 + [H],3.319
formyl,O=CCOC(=O)C(O)C=O,O=CCOC(=O)[C](O)C=O + [H],3.323
carboxy,O=CCOC(=O)C(O)C(=O)O,O=CCOC(=O)[C](O)C(=O)O + [H],3.347
amino,NC(O)C(=O)OCC=O,N[C](O)C(=O)OCC=O + [H],3.393
carbamoyl,NC(=O)C(O)C(=O)OCC=O,NC(=O)[C](O)C(=O)OCC=O + [H],3.404
acetamido,CC(=O)NC(O)C(=O)OCC=O,CC(=O)N[C](O)C(=O)OCC=O + [H],3.409
acetyl,CC(=O)C(O)C(=O)OCC=O,CC(=O)[C](O)C(=O)OCC=O + [H],3.422
cyano,N#CC(O)C(=O)OCC=O,N#C[C](O)C(=O)OCC=O + [H],3.427
cyclopropyl,O=CCOC(=O)C(O)C1CC1,O=CCOC(=O)[C](O)C1CC1 + [H],3.486
dimethylamino,CN(C)C(O)C(=O)OCC=O,CN(C)[C](O)C(=O)OCC=O + [H],3.523
methylthio,CSC(O)C(=O)OCC=O,CS[C](O)C(=O)OCC=O + [H],3.531
mercapto,O=CCOC(=O)C(O)S,O=CCOC(=O)[C](O)S + [H],3.540
hydroxy,O=CCOC(=O)C(O)O,O=CCOC(=O)[C](O)O + [H],3.548
ethyl,CCC(O)C(=O)OCC=O,CC[C](O)C(=O)OCC=O + [H],3.593
methoxycarbonyl,COC(=O)C(O)C(=O)OCC=O,COC(=O)[C](O)C(=O)OCC=O + [H],3.596
isopropyl,CC(C)C(O)C(=O)OCC=O,CC(C)[C](O)C(=O)OCC=O + [H],3.620
benzyl,O=CCOC(=O)C(O)Cc1ccccc1,O=CCOC(=O)[C](O)Cc1ccccc1 + [H],3.628
methyl,CC(O)C(=O)OCC=O,C[C](O)C(=O)OCC=O + [H],3.632
H,O=CCOC(=O)CO,O=CCOC(=O)[CH]O + [H],3.672
methoxy,COC(O)C(=O)OCC=O,CO[C](O)C(=O)OCC=O + [H],3.675
aminomethyl,NCC(O)C(=O)OCC=O,NC[C](O)C(=O)OCC=O + [H],3.705
tert-butyl,CC(C)(C)C(O)C(=O)OCC=O,CC(C)(C)[C](O)C(=O)OCC=O + [H],3.724
hydroxymethyl,O=CCOC(=O)C(O)CO,O=CCOC(=O)[C](O)CO + [H],3.752
methylsulfonyl,CS(=O)(=O)C(O)C(=O)OCC=O,CS(=O)(=O)[C](O)C(=O)OCC=O + [H],3.800
trifluoromethyl,O=CCOC(=O)C(O)C(F)(F)F,O=CCOC(=O)[C](O)C(F)(F)F + [H],3.827
acetoxy,CC(=O)OC(O)C(=O)OCC=O,CC(=O)O[C](O)C(=O)OCC=O + [H],3.867
chloro,O=CCOC(=O)C(O)Cl,O=CCOC(=O)[C](O)Cl + [H],3.880
nitro,O=CCOC(=O)C(O)[N+](=O)[O-],O=CCOC(=O)[C](O)[N+](=O)[O-] + [H],3.940
bromo,O=CCOC(=O)C(O)Br,O=CCOC(=O)[C](O)Br + [H],3.945
fluoro,O=CCOC(=O)C(O)F,O=CCOC(=O)[C](O)F + [H],3.963

substituent,molecule,product,bond dissociation enthalpy (eV)
amino,NCc1cc2cccc(N)c2[nH]1,NCC1=Cc2cccc(N)c2[N]1 + [H],3.784
hydroxy,NCc1cc2cccc(O)c2[nH]1,NCC1=Cc2cccc(O)c2[N]1 + [H],3.833
dimethylamino,CN(C)c1cccc2cc(CN)[nH]c12,CN(C)c1cccc2c1[N]C(CN)=C2 + [H],3.874
acetamido,CC(=O)Nc1cccc2cc(CN)[nH]c12,CC(=O)Nc1cccc2c1[N]C(CN)=C2 + [H],3.900
tert-butyl,CC(C)(C)c1cccc2cc(CN)[nH]c12,CC(C)(C)c1cccc2c1[N]C(CN)=C2 + [H],3.946
isopropyl,CC(C)c1cccc2cc(CN)[nH]c12,CC(C)c1cccc2c1[N]C(CN)=C2 + [H],3.949
vinyl,C=Cc1cccc2cc(CN)[nH]c12,C=Cc1cccc2c1[N]C(CN)=C2 + [H],3.971
cyclopropyl,NCc1cc2cccc(C3CC3)c2[nH]1,NCC1=Cc2cccc(C3CC3)c2[N]1 + [H],3.973
ethyl,CCc1cccc2cc(CN)[nH]c12,CCc1cccc2c1[N]C(CN)=C2 + [H],3.975
methyl,Cc1cccc2cc(CN)[nH]c12,Cc1cccc2c1[N]C(CN)=C2 + [H],3.988
carbamoyl,NCc1cc2cccc(C(N)=O)c2[nH]1,NCC1=Cc2cccc(C(N)=O)c2[N]1 + [H],3.990
H,NCc1cc2ccccc2[nH]1,NCC1=Cc2ccccc2[N]1 + [H],4.007
acetoxy,CC(=O)Oc1cccc2cc(CN)[nH]c12,CC(=O)Oc1cccc2c1[N]C(CN)=C2 + [H],4.021
mercapto,NCc1cc2cccc(S)c2[nH]1,NCC1=Cc2cccc(S)c2[N]1 + [H],4.039
phenyl,NCc1cc2cccc(-c3ccccc3)c2[nH]1,NCC1=Cc2cccc(-c3ccccc3)c2[N]1 + [H],4.042
aminomethyl,NCc1cc2cccc(CN)c2[nH]1,NCC1=Cc2cccc(CN)c2[N]1 + [H],4.045
benzyl,NCc1cc2cccc(Cc3ccccc3)c2[nH]1,NCC1=Cc2cccc(Cc3ccccc3)c2[N]1 + [H],4.051
fluoro,NCc1cc2cccc(F)c2[nH]1,NCC1=Cc2cccc(F)c2[N]1 + [H],4.062
methylthio,CSc1cccc2cc(CN)[nH]c12,CSc1cccc2c1[N]C(CN)=C2 + [H],4.066
hydroxymethyl,NCc1cc2cccc(CO)c2[nH]1,NCC1=Cc2cccc(CO)c2[N]1 + [H],4.086
methoxy,COc1cccc2cc(CN)[nH]c12,COc1cccc2c1[N]C(CN)=C2 + [H],4.101
chloro,NCc1cc2cccc(Cl)c2[nH]1,NCC1=Cc2cccc(Cl)c2[N]1 + [H],4.109
bromo,NCc1cc2cccc(Br)c2[nH]1,NCC1=Cc2cccc(Br)c2[N]1 + [H],4.116
ethynyl,C#Cc1cccc2cc(CN)[nH]c12,C#Cc1cccc2c1[N]C(CN)=C2 + [H],4.128
cyano,N#Cc1cccc2cc(CN)[nH]c12,N#Cc1cccc2c1[N]C(CN)=C2 + [H],4.165
trifluoromethyl,NCc1cc2cccc(C(F)(F)F)c2[nH]1,NCC1=Cc2cccc(C(F)(F)F)c2[N]1 + [H],4.210
formyl,NCc1cc2cccc(C=O)c2[nH]1,NCC1=Cc2cccc(C=O)c2[N]1 + [H],4.228
acetyl,CC(=O)c1cccc2cc(CN)[nH]c12,CC(=O)c1cccc2c1[N]C(CN)=C2 + [H],4.229
methylsulfonyl,CS(=O)(=O)c1cccc2cc(CN)[nH]c12,CS(=O)(=O)c1cccc2c1[N]C(CN)=C2 + [H],4.235
methoxycarbonyl,COC(=O)c1cccc2cc(CN)[nH]c12,COC(=O)c1cccc2c1[N]C(CN)=C2 + [H],4.349
carboxy,NCc1cc2cccc(C(=O)O)c2[nH]1,NCC1=Cc2cccc(C(=O)O)c2[N]1 + [H],4.361
nitro,NCc1cc2cccc([N+](=O)[O-])c2[nH]1,NCC1=Cc2cccc([N+](=O)[O-])c2[N]1 + [H],4.402